Calculated vibrations of COc1ccc(/C=C\CCO)cc1, C11H14O2 (isolated molecules, harmonic):

Frequencies (harmonic, cm-1): 45, 66, 75, 106, 133, 152, 228, 241, 272, 306, 338, 393, 397, 426, 436, 517, 518, 563, 630, 648, 723, 762, 777, 830, 835, 855, 870, 912, 970, 995, 1000, 1014, 1031, 1082, 1088, 1108, 1133, 1183, 1195, 1204, 1213, 1216, 1233, 1280, 1294, 1342, 1350, 1353, 1387, 1424, 1438, 1457, 1480, 1491, 1507, 1517, 1520, 1555, 1620, 1661, 1692, 3009, 3022, 3035, 3091, 3104, 3113, 3130, 3150, 3158, 3175, 3199, 3206, 3220, 3801
Zero-point energy: 601 kJ/mol
Entropy at 298.15 K (vibrations below 60 cm^-1 counted as 60): 467.2 J/(mol K)
Rotational constants (GHz): 1.605, 0.391, 0.332